Calculated bonds broken and formed (gas phase, 298.15 K, bond dissociation enthalpies in kJ/mol, machine-learned potential, ±2 kJ/mol)

CP(C)c1ccncc1 + F → Fc1ccncc1 + CPC
Broken: C-P in CP(C)c1ccncc1 352.8, F-H in F 570.3
Formed: C-F in Fc1ccncc1 528.0, P-H in CPC 335.3
ΔH = 923.1 - 863.3 = 59.8 kJ/mol

N#CC1CNCCO1 + ClCl → N#CC1(Cl)CNCCO1 + Cl
Broken: C-H in N#CC1CNCCO1 374.0, Cl-Cl in ClCl 242.0
Formed: C-Cl in N#CC1(Cl)CNCCO1 305.3, H-Cl in Cl 431.1
ΔH = 616.0 - 736.4 = -120.4 kJ/mol

CCN1CCC(C)CC1 + F → CCN1CCC(F)CC1 + C
Broken: C-C in CCN1CCC(C)CC1 375.0, F-H in F 570.3
Formed: C-F in CCN1CCC(F)CC1 483.2, C-H in C 438.0
ΔH = 945.3 - 921.2 = 24.1 kJ/mol

CC(=O)CC(O)CCN + ClCl → Cl + NCCC(O)CC(=O)CCl
Broken: H-C in CC(=O)CC(O)CCN 409.9, Cl-Cl in ClCl 242.0
Formed: H-Cl in Cl 431.1, C-Cl in NCCC(O)CC(=O)CCl 317.8
ΔH = 651.9 - 748.9 = -97.0 kJ/mol

O=C(CF)OCCO + N → NF + CC(=O)OCCO
Broken: F-C in O=C(CF)OCCO 436.3, N-H in N 448.6
Formed: F-N in NF 291.8, C-H in CC(=O)OCCO 412.4
ΔH = 884.9 - 704.2 = 180.7 kJ/mol